Bond lengths and angles, computed (isolated molecules, atoms numbered as in the SMILES, hydrogens last):

CCN(C(=O)c1ccnnc1)c1ccc(OC)c2c(C)nccc12

| bond | length (Å) |
| --- | --- |
| C1-C2 | 1.519 |
| C2-N3 | 1.468 |
| N3-C4 | 1.365 |
| C4=O5 | 1.221 |
| C4-C6 | 1.501 |
| C6:C7 | 1.378 |
| C7:C8 | 1.392 |
| C8:N9 | 1.331 |
| N9:N10 | 1.333 |
| N10:C11 | 1.330 |
| N3-C12 | 1.424 |
| C12:C13 | 1.367 |
| C13:C14 | 1.406 |
| C14:C15 | 1.377 |
| C15-O16 | 1.350 |
| O16-C17 | 1.417 |
| C15:C18 | 1.434 |
| C18:C19 | 1.439 |
| C19-C20 | 1.503 |
| C19:N21 | 1.320 |
| N21:C22 | 1.353 |
| C22:C23 | 1.365 |
| C23:C24 | 1.413 |
| C11:C6 | 1.398 |
| C24:C12 | 1.423 |
| C24:C18 | 1.419 |

| angle | value (degrees) |
| --- | --- |
| C1-C2-N3 | 112.1 |
| C2-N3-C4 | 116.9 |
| C2-N3-C12 | 117.1 |
| C4-N3-C12 | 123.0 |
| N3-C4-O5 | 122.3 |
| N3-C4-C6 | 118.3 |
| O5-C4-C6 | 119.4 |
| C4-C6-C7 | 118.5 |
| C4-C6-C11 | 124.9 |
| C7-C6-C11 | 116.4 |
| C6-C7-C8 | 117.2 |
| C7-C8-N9 | 123.8 |
| C8-N9-N10 | 119.1 |
| N9-N10-C11 | 119.6 |

CCN(C(=O)c1cnc[nH]1)c1[nH]cc2c1CC2

| bond | length (Å) |
| --- | --- |
| C1-C2 | 1.518 |
| C2-N3 | 1.465 |
| N3-C4 | 1.367 |
| C4=O5 | 1.226 |
| C4-C6 | 1.474 |
| C6:C7 | 1.381 |
| C7:N8 | 1.370 |
| N8:C9 | 1.318 |
| C9:N10 | 1.347 |
| N3-C11 | 1.402 |
| C11:N12 | 1.386 |
| N12:C13 | 1.380 |
| C13:C14 | 1.372 |
| C14:C15 | 1.403 |
| C15-C16 | 1.519 |
| C16-C17 | 1.582 |
| N10:C6 | 1.374 |
| C15:C11 | 1.370 |
| C17-C14 | 1.521 |

| angle | value (degrees) |
| --- | --- |
| C1-C2-N3 | 111.9 |
| C2-N3-C4 | 118.0 |
| C2-N3-C11 | 118.4 |
| C4-N3-C11 | 122.2 |
| N3-C4-O5 | 121.8 |
| N3-C4-C6 | 119.1 |
| O5-C4-C6 | 119.0 |
| C4-C6-C7 | 139.7 |
| C4-C6-N10 | 115.6 |
| C7-C6-N10 | 104.7 |
| C6-C7-N8 | 110.4 |
| C7-N8-C9 | 105.2 |
| N8-C9-N10 | 111.9 |
| C9-N10-C6 | 107.7 |

CCN(C(C)=O)[C@@]12CCCC[C@@H]1CCNC2

| bond | length (Å) |
| --- | --- |
| C1-C2 | 1.524 |
| C2-N3 | 1.466 |
| N3-C4 | 1.376 |
| C4-C5 | 1.519 |
| C4=O6 | 1.222 |
| N3-C7 | 1.501 |
| C7-C8 | 1.540 |
| C8-C9 | 1.525 |
| C9-C10 | 1.521 |
| C10-C11 | 1.521 |
| C11-C12 | 1.535 |
| C12-C13 | 1.536 |
| C13-C14 | 1.527 |
| C14-N15 | 1.456 |
| N15-C16 | 1.454 |
| C12-C7 | 1.550 |
| C16-C7 | 1.548 |

| angle | value (degrees) |
| --- | --- |
| C1-C2-N3 | 114.7 |
| C2-N3-C4 | 117.2 |
| C2-N3-C7 | 120.6 |
| C4-N3-C7 | 119.2 |
| N3-C4-C5 | 117.9 |
| N3-C4-O6 | 123.5 |
| C5-C4-O6 | 118.6 |
| N3-C7-C8 | 108.9 |
| N3-C7-C12 | 109.9 |
| N3-C7-C16 | 109.4 |
| C8-C7-C12 | 110.9 |
| C8-C7-C16 | 110.6 |
| C12-C7-C16 | 107.1 |
| C7-C8-C9 | 114.2 |

CCN(C(C)=O)[C@@]12CCCC[C@H]1CCNC2

| bond | length (Å) |
| --- | --- |
| C1-C2 | 1.526 |
| C2-N3 | 1.466 |
| N3-C4 | 1.375 |
| C4-C5 | 1.519 |
| C4=O6 | 1.223 |
| N3-C7 | 1.502 |
| C7-C8 | 1.537 |
| C8-C9 | 1.523 |
| C9-C10 | 1.526 |
| C10-C11 | 1.528 |
| C11-C12 | 1.529 |
| C12-C13 | 1.531 |
| C13-C14 | 1.527 |
| C14-N15 | 1.455 |
| N15-C16 | 1.453 |
| C12-C7 | 1.551 |
| C16-C7 | 1.548 |

| angle | value (degrees) |
| --- | --- |
| C1-C2-N3 | 115.4 |
| C2-N3-C4 | 117.3 |
| C2-N3-C7 | 124.2 |
| C4-N3-C7 | 118.4 |
| N3-C4-C5 | 118.0 |
| N3-C4-O6 | 123.4 |
| C5-C4-O6 | 118.6 |
| N3-C7-C8 | 110.8 |
| N3-C7-C12 | 115.2 |
| N3-C7-C16 | 108.3 |
| C8-C7-C12 | 107.0 |
| C8-C7-C16 | 110.0 |
| C12-C7-C16 | 105.3 |
| C7-C8-C9 | 112.9 |

CCN(C(C)=O)c1cnsc1

| bond | length (Å) |
| --- | --- |
| C1-C2 | 1.518 |
| C2-N3 | 1.463 |
| N3-C4 | 1.374 |
| C4-C5 | 1.509 |
| C4=O6 | 1.218 |
| N3-C7 | 1.410 |
| C7:C8 | 1.421 |
| C8:N9 | 1.316 |
| N9:S10 | 1.647 |
| S10:C11 | 1.695 |
| C11:C7 | 1.373 |

| angle | value (degrees) |
| --- | --- |
| C1-C2-N3 | 112.2 |
| C2-N3-C4 | 118.4 |
| C2-N3-C7 | 117.6 |
| C4-N3-C7 | 123.0 |
| N3-C4-C5 | 117.0 |
| N3-C4-O6 | 121.0 |
| C5-C4-O6 | 121.9 |
| N3-C7-C8 | 123.9 |
| N3-C7-C11 | 126.1 |
| C8-C7-C11 | 109.9 |
| C7-C8-N9 | 116.5 |
| C8-N9-S10 | 109.0 |
| N9-S10-C11 | 95.7 |
| S10-C11-C7 | 108.9 |

CCN([C@@H](F)[C@@H](Br)Cc1ccnnc1)[C@@]1(OC)C[C@@H]1NC(C)=O

| bond | length (Å) |
| --- | --- |
| C1-C2 | 1.519 |
| C2-N3 | 1.467 |
| N3-C4 | 1.394 |
| C4-F5 | 1.439 |
| C4-C6 | 1.522 |
| C6-Br7 | 1.949 |
| C6-C8 | 1.528 |
| C8-C9 | 1.503 |
| C9:C10 | 1.381 |
| C10:C11 | 1.393 |
| C11:N12 | 1.330 |
| N12:N13 | 1.334 |
| N13:C14 | 1.329 |
| N3-C15 | 1.423 |
| C15-O16 | 1.391 |
| O16-C17 | 1.423 |
| C15-C18 | 1.502 |
| C18-C19 | 1.504 |
| C19-N20 | 1.422 |
| N20-C21 | 1.358 |
| C21-C22 | 1.507 |
| C21=O23 | 1.221 |
| C14:C9 | 1.399 |
| C19-C15 | 1.511 |

| angle | value (degrees) |
| --- | --- |
| C1-C2-N3 | 112.7 |
| C2-N3-C4 | 117.2 |
| C2-N3-C15 | 118.8 |
| C4-N3-C15 | 119.1 |
| N3-C4-F5 | 111.3 |
| N3-C4-C6 | 114.7 |
| F5-C4-C6 | 105.8 |
| C4-C6-Br7 | 107.3 |
| C4-C6-C8 | 114.2 |
| Br7-C6-C8 | 110.1 |
| C6-C8-C9 | 114.9 |
| C8-C9-C10 | 123.2 |
| C8-C9-C14 | 121.3 |
| C10-C9-C14 | 115.5 |